## Computed geometry (gas phase, Å, at the energy minimum)

22
C8H13N
C 0.71 2.48 -1.08
H -0.14 -3.28 2.54
C 0.85 0.99 -0.69
H 1.29 3.21 -0.52
H 1.52 0.37 -1.27
H -1.50 2.89 -1.43
N 1.76 -2.65 1.90
C -0.34 -2.14 0.81
H -1.26 0.28 1.07
H -2.51 0.05 -0.14
H 0.89 2.63 -2.14
H -1.31 -1.99 -1.01
H 2.22 -2.31 1.06
C -1.04 -1.49 -0.09
C -1.44 -0.05 0.05
H 1.10 0.88 0.37
C 0.36 -2.73 1.75
H -0.86 0.54 -1.94
H -1.01 2.64 0.26
C -0.80 2.37 -0.77
C -0.67 0.84 -0.91
H 2.17 -3.53 2.18

Structure: NC=C=CCC1CCC1